# Computed conformers (gas phase, atoms numbered as in the SMILES, hydrogens last, ±0.4 kJ/mol)

## O[C@@H](ONc1ccccc1F)[C@@H]1CC[C@H]2CCC[C@H]2C1

conformer: shape | energy above the lowest (kJ/mol)
1: H21-O1-C2-O3 66°; O1-C2-O3-N4 -62°; C2-O3-N4-C5 127°; O3-N4-C5-C6 -36°; O1-C2-C12-C13 -177°; C2 on C12 equatorial; C16 on C15 equatorial; C18 on C19 axial | 0.00
2: H21-O1-C2-O3 66°; O1-C2-O3-N4 -61°; C2-O3-N4-C5 126°; O3-N4-C5-C6 -34°; O1-C2-C12-C13 -60°; C2 on C12 equatorial; C16 on C15 equatorial; C18 on C19 axial | 0.52
3: H21-O1-C2-O3 66°; O1-C2-O3-N4 -62°; C2-O3-N4-C5 127°; O3-N4-C5-C6 -38°; O1-C2-C12-C13 -61°; C2 on C12 equatorial; C16 on C15 equatorial; C18 on C19 axial | 0.57
4: H21-O1-C2-O3 -71°; O1-C2-O3-N4 -68°; C2-O3-N4-C5 -154°; O3-N4-C5-C6 34°; O1-C2-C12-C13 -180°; C2 on C12 equatorial; C16 on C15 equatorial; C18 on C19 axial | 6.60
5: H21-O1-C2-O3 -73°; O1-C2-O3-N4 -81°; C2-O3-N4-C5 124°; O3-N4-C5-C6 -54°; O1-C2-C12-C13 176°; C2 on C12 equatorial; C16 on C15 equatorial; C18 on C19 axial | 12.70

## O[C@@H](Oc1ccccn1)c1conn1

1: H15-O1-C2-O3 69°; O1-C2-O3-C4 -71°; C2-O3-C4-C5 -169°; O1-C2-C10-C11 -6°; hydrogen bond O1-H···N9 2.09 Å | 0.00
2: H15-O1-C2-O3 -60°; O1-C2-O3-C4 64°; C2-O3-C4-C5 164°; O1-C2-C10-C11 16°; hydrogen bond O1-H···N9 1.99 Å | 8.80
3: H15-O1-C2-O3 -80°; O1-C2-O3-C4 -160°; C2-O3-C4-C5 178°; O1-C2-C10-C11 151° | 12.74